Calculated positions (Å), relaxed positions (Å), forces (eV/Å, ±0.009) and work on the way back, half of force times distance (eV), a distorted molecule. Atoms in the order of the SMILES, hydrogens last

C#C[C@H](Cl)CC

Positions:
C1 -0.184 2.227 0.973
C2 0.028 1.251 0.879
C3 0.192 -0.268 0.957
Cl4 1.438 -0.630 2.184
C5 0.436 -0.722 -0.238
C6 -0.668 -0.570 -1.293
H7 -0.355 3.489 0.941
H8 -0.516 -0.760 1.302
H9 1.546 -0.472 -0.776
H10 0.644 -1.938 -0.273
H11 -0.500 -0.924 -2.299
H12 -1.665 -1.028 -1.006
H13 -0.867 0.374 -1.520

Relaxed positions:
C1 -0.125 2.390 0.930
C2 0.053 1.200 0.982
C3 0.260 -0.241 1.004
Cl4 1.643 -0.630 2.088
C5 0.519 -0.820 -0.383
C6 -0.677 -0.632 -1.303
H7 -0.280 3.440 0.897
H8 -0.601 -0.726 1.458
H9 1.406 -0.338 -0.795
H10 0.748 -1.878 -0.261
H11 -0.474 -1.063 -2.282
H12 -1.563 -1.123 -0.899
H13 -0.908 0.423 -1.437

Forces:
C1 -8.027 41.586 2.524
C2 6.906 -38.356 -1.724
C3 4.698 9.176 4.379
Cl4 0.603 -0.062 0.145
C5 5.954 -7.757 -12.266
C6 -0.999 -3.185 0.903
H7 0.549 -4.783 0.300
H8 -7.232 -3.393 3.530
H9 -2.976 0.186 1.627
H10 -0.659 2.643 0.701
H11 0.879 -0.954 0.060
H12 1.214 0.374 0.092
H13 -0.910 4.527 -0.270

Work:
C1 3.098
C2 0.976
C3 0.387
Cl4 0.055
C5 1.516
C6 0.099
H7 0.131
H8 0.525
H9 0.205
H10 0.049
H11 0.078
H12 0.049
H13 0.118

Sum of the work: 7.287 eV. Energy above the relaxed shape: 6.671 eV